**Conformers, calculated (gas phase, atoms numbered as in the SMILES, hydrogens last, machine-learned potential, ±0.1 kcal/mol)**

C[C@H]1CC[C@H](Br)[C@@H](SCc2ccc(C(C)(C)C)nc2)O1:

conformer: shape | ΔE (kcal/mol)
- 1: C5-C7-S8-C9 82°; C7-S8-C9-C10 -61°; S8-C9-C10-C11 118°; C12-C13-C14-C15 -118°; C1 on C2 equatorial; Br6 on C5 equatorial; S8 on C7 equatorial | 0.00
- 2: C5-C7-S8-C9 84°; C7-S8-C9-C10 -60°; S8-C9-C10-C11 115°; C12-C13-C14-C15 56°; C1 on C2 equatorial; Br6 on C5 equatorial; S8 on C7 equatorial | 0.93
- 3: C5-C7-S8-C9 44°; C7-S8-C9-C10 57°; S8-C9-C10-C11 -129°; C12-C13-C14-C15 -50°; C1 on C2 equatorial; Br6 on C5 equatorial; S8 on C7 equatorial | 1.83
- 4: C5-C7-S8-C9 57°; C7-S8-C9-C10 163°; S8-C9-C10-C11 -72°; C12-C13-C14-C15 -55°; C1 on C2 equatorial; Br6 on C5 equatorial; S8 on C7 equatorial | 2.23
- 5: C5-C7-S8-C9 -180°; C7-S8-C9-C10 51°; S8-C9-C10-C11 65°; C12-C13-C14-C15 -62° | 3.09

CS[C@H](CS)OC(C)=O:

- 1: C1-S2-C3-C4 -172°; S2-C3-C4-S5 176°; C3-C4-S5-H16 68°; S2-C3-O6-C7 -103°; C3-O6-C7-C8 -179° | 0.00
- 2: C1-S2-C3-C4 -132°; S2-C3-C4-S5 176°; C3-C4-S5-H16 65°; S2-C3-O6-C7 -80°; C3-O6-C7-C8 177° | 0.00
- 3: C1-S2-C3-C4 57°; S2-C3-C4-S5 171°; C3-C4-S5-H16 65°; S2-C3-O6-C7 -86°; C3-O6-C7-C8 176° | 0.41
- 4: C1-S2-C3-C4 -169°; S2-C3-C4-S5 74°; C3-C4-S5-H16 -63°; S2-C3-O6-C7 -157°; C3-O6-C7-C8 177° | 0.69
- 5: C1-S2-C3-C4 -170°; S2-C3-C4-S5 -66°; C3-C4-S5-H16 63°; S2-C3-O6-C7 -159°; C3-O6-C7-C8 179° | 1.50

NNc1cccc(Br)c1:

- 1: H10-N1-N2-C3 -35°; N1-N2-C3-C4 159° | 0.00
- 2: H10-N1-N2-C3 -35°; N1-N2-C3-C4 -23° | 0.17
- 3: H10-N1-N2-C3 -147°; N1-N2-C3-C4 -162° | 0.92
- 4: H10-N1-N2-C3 -93°; N1-N2-C3-C4 -22° | 1.00